# Conformers of N#C/C=C/[C@H]1C[C@H]1[C@H]1CO1 (calculated, isolated molecules, atoms numbered as in the SMILES, hydrogens last, ±0.004 eV)

conformer	shape	relative energy (eV)
1	C3-C4-C5-C6 147°; C6-C7-C8-C9 -54°	0.000
2	C3-C4-C5-C6 149°; C6-C7-C8-C9 -172°	0.092
3	C3-C4-C5-C6 -11°; C6-C7-C8-C9 -66°	0.093
4	C3-C4-C5-C6 18°; C6-C7-C8-C9 -169°	0.136
5	C3-C4-C5-C6 34°; C6-C7-C8-C9 44°	0.230